Calculated bond lengths and angles (gas phase, atoms numbered as in the SMILES, hydrogens last)

**C=CCOC(=O)/C=C\Br**

bond	length (Å)
C1=C2	1.331
C2-C3	1.492
C3-O4	1.444
O4-C5	1.347
C5=O6	1.205
C5-C7	1.477
C7=C8	1.333
C8-Br9	1.867

angle	value (degrees)
C1-C2-C3	122.5
C2-C3-O4	111.7
C3-O4-C5	115.0
O4-C5-O6	124.0
O4-C5-C7	109.3
O6-C5-C7	126.7
C5-C7-C8	126.4
C7-C8-Br9	126.9

**C=CCOC(=O)/C=C\C1CC1**

bond	length (Å)
C1=C2	1.331
C2-C3	1.493
C3-O4	1.441
O4-C5	1.349
C5=O6	1.210
C5-C7	1.473
C7=C8	1.342
C8-C9	1.463
C9-C10	1.515
C10-C11	1.491
C11-C9	1.515

angle	value (degrees)
C1-C2-C3	122.6
C2-C3-O4	111.5
C3-O4-C5	115.3
O4-C5-O6	123.0
O4-C5-C7	109.8
O6-C5-C7	127.2
C5-C7-C8	124.8
C7-C8-C9	128.5
C8-C9-C10	117.2
C8-C9-C11	117.1
C10-C9-C11	59.0
C9-C10-C11	60.5
C10-C11-C9	60.5

**C=CCOC(=O)/C=C/CCO**

bond	length (Å)
C1=C2	1.330
C2-C3	1.490
C3-O4	1.429
O4-C5	1.346
C5=O6	1.207
C5-C7	1.477
C7=C8	1.336
C8-C9	1.493
C9-C10	1.527
C10-O11	1.414

angle	value (degrees)
C1-C2-C3	125.8
C2-C3-O4	109.5
C3-O4-C5	114.4
O4-C5-O6	123.4
O4-C5-C7	113.2
O6-C5-C7	123.4
C5-C7-C8	124.3
C7-C8-C9	124.0
C8-C9-C10	110.8
C9-C10-O11	112.2

**C=CCOC(=O)/C=C\CCO**

bond	length (Å)
C1=C2	1.331
C2-C3	1.492
C3-O4	1.444
O4-C5	1.339
C5=O6	1.215
C5-C7	1.474
C7=C8	1.339
C8-C9	1.495
C9-C10	1.529
C10-O11	1.410

angle	value (degrees)
C1-C2-C3	122.5
C2-C3-O4	111.7
C3-O4-C5	115.7
O4-C5-O6	122.9
O4-C5-C7	110.5
O6-C5-C7	126.6
C5-C7-C8	124.5
C7-C8-C9	127.5
C8-C9-C10	112.4
C9-C10-O11	112.8

**C=CCOC(=O)/C=C/CN**

bond	length (Å)
C1=C2	1.331
C2-C3	1.488
C3-O4	1.440
O4-C5	1.347
C5=O6	1.207
C5-C7	1.477
C7=C8	1.334
C8-C9	1.499
C9-N10	1.451

angle	value (degrees)
C1-C2-C3	123.0
C2-C3-O4	107.5
C3-O4-C5	114.5
O4-C5-O6	123.4
O4-C5-C7	110.6
O6-C5-C7	126.0
C5-C7-C8	120.3
C7-C8-C9	125.5
C8-C9-N10	117.9